# Computed electron affinities of radicals (gas phase, 298.15 K, ±0.5 kcal/mol)

radical	anion	electron affinity (kcal/mol)
N#CC1(N)CC1([S])CN	N#CC1(N)CC1([S-])CN	61.1
N#CC1([N]O)CCC1	N#CC1([N-]O)CCC1	29.5
N#CC1(N[O])CCC1	N#CC1(N[O-])CCC1	30.0
N#C[C]1C(N)C1CCO	N#C[C-]1C(N)C1CCO	52.1
N#CC1C(N)C1CC[O]	N#CC1C(N)C1CC[O-]	62.4
N#C[C]1CC(Br)CN1	N#C[C-]1CC(Br)CN1	29.7
N#CC1CC(Br)C[N]1	N#CC1CC(Br)C[N-]1	44.7
N#C[C]1CCC(S)CS1	N#C[C-]1CCC(S)CS1	44.2
N#CC1CCC([S])CS1	N#CC1CCC([S-])CS1	61.8